Relaxed molecules: computed positions (Å); atoms in the order of the SMILES, hydrogens last

**COCOC(=O)CB(O)O**

Bonds of each atom but hydrogen, with their lengths:
C1: O2 1.41, H11 1.09, H12 1.09, H13 1.10
O2: C1 1.41, C3 1.39
C3: O2 1.39, O4 1.44, H14 1.08, H15 1.09
O4: C3 1.44, C5 1.35
C5: O4 1.35, O6 1.22, C7 1.49
O6: C5 1.22
C7: C5 1.49, B8 1.58, H16 1.09, H17 1.09
B8: C7 1.58, O9 1.35, O10 1.36
O9: B8 1.35, H18 0.96
O10: B8 1.36, H19 0.97

Angles: C1–O2–C3 113°, O2–C3–O4 111°, C3–O4–C5 116°, O4–C5–O6 123°, O4–C5–C7 113°, O6–C5–C7 124°, C5–C7–B8 114°, C7–B8–O9 122°, C7–B8–O10 117°, O9–B8–O10 121°

| atom | x (Å) | y (Å) | z (Å) |
| --- | --- | --- | --- |
| C1 | 1.21 | 2.88 | 0.14 |
| O2 | 1.06 | 2.08 | -1.01 |
| C3 | -0.26 | 1.75 | -1.27 |
| O4 | -0.78 | 0.85 | -0.28 |
| C5 | -0.54 | -0.46 | -0.49 |
| O6 | 0.01 | -0.88 | -1.49 |
| C7 | -1.05 | -1.33 | 0.61 |
| B8 | -0.18 | -2.63 | 0.86 |
| O9 | 0.65 | -3.14 | -0.08 |
| O10 | -0.33 | -3.25 | 2.06 |
| H11 | 0.88 | 2.36 | 1.04 |
| H12 | 2.27 | 3.11 | 0.23 |
| H13 | 0.65 | 3.82 | 0.04 |
| H14 | -0.30 | 1.28 | -2.24 |
| H15 | -0.91 | 2.62 | -1.19 |
| H16 | -1.20 | -0.74 | 1.52 |
| H17 | -2.04 | -1.67 | 0.30 |
| H18 | 0.65 | -2.58 | -0.86 |
| H19 | 0.21 | -4.05 | 2.11 |

**CC(=O)CC/C(O)=C\C1CCC1**

Bonds of each atom but hydrogen, with their lengths:
C1: C2 1.51, H13 1.09, H14 1.09, H15 1.09
C2: C1 1.51, O3 1.22, C4 1.50
O3: C2 1.22
C4: C2 1.50, C5 1.53, H16 1.10, H17 1.10
C5: C4 1.53, C6 1.50, H18 1.09, H19 1.09
C6: C5 1.50, O7 1.37, C8 1.34
O7: C6 1.37, H20 0.97
C8: C6 1.34, C9 1.48, H21 1.08
C9: C8 1.48, C10 1.56, C12 1.55, H22 1.09
C10: C9 1.56, C11 1.55, H23 1.08, H24 1.10
C11: C10 1.55, C12 1.54, H25 1.08, H26 1.08
C12: C9 1.55, C11 1.54, H27 1.10, H28 1.09

Angles: C1–C2–O3 121°, C1–C2–C4 116°, O3–C2–C4 123°, C2–C4–C5 115°, C4–C5–C6 114°, C5–C6–O7 115°, C5–C6–C8 126°, O7–C6–C8 119°, C6–C8–C9 128°, C8–C9–C10 119°, C8–C9–C12 118°, C10–C9–C12 87°, C9–C10–C11 88°, C10–C11–C12 88°, C9–C12–C11 89°

| atom | x (Å) | y (Å) | z (Å) |
| --- | --- | --- | --- |
| C1 | -0.67 | 1.84 | -4.16 |
| C2 | -0.18 | 0.71 | -3.29 |
| O3 | 0.65 | -0.08 | -3.70 |
| C4 | -0.79 | 0.61 | -1.92 |
| C5 | -0.47 | -0.67 | -1.15 |
| C6 | 0.88 | -0.67 | -0.49 |
| O7 | 1.95 | -0.74 | -1.34 |
| C8 | 1.11 | -0.60 | 0.83 |
| C9 | 0.11 | -0.53 | 1.92 |
| C10 | 0.26 | 0.58 | 3.00 |
| C11 | -0.21 | -0.45 | 4.06 |
| C12 | 0.20 | -1.56 | 3.07 |
| H13 | -1.72 | 1.67 | -4.42 |
| H14 | -0.61 | 2.78 | -3.62 |
| H15 | -0.08 | 1.89 | -5.07 |
| H16 | -1.88 | 0.72 | -2.04 |
| H17 | -0.47 | 1.49 | -1.35 |
| H18 | -1.24 | -0.82 | -0.39 |
| H19 | -0.53 | -1.52 | -1.83 |
| H20 | 1.62 | -0.71 | -2.25 |
| H21 | 2.15 | -0.60 | 1.13 |
| H22 | -0.91 | -0.51 | 1.54 |
| H23 | -0.30 | 1.49 | 2.87 |
| H24 | 1.32 | 0.82 | 3.14 |
| H25 | 0.27 | -0.43 | 5.03 |
| H26 | -1.28 | -0.41 | 4.19 |
| H27 | 1.24 | -1.87 | 3.23 |
| H28 | -0.42 | -2.45 | 3.01 |

**C=C(C)[C@](N)(O)CP(C)C**

Bonds of each atom but hydrogen, with their lengths:
C1: C2 1.33, H11 1.08, H12 1.09
C2: C1 1.33, C3 1.50, C4 1.53
C3: C2 1.50, H13 1.09, H14 1.09, H15 1.09
C4: C2 1.53, N5 1.44, O6 1.43, C7 1.53
N5: C4 1.44, H16 1.02, H17 1.01
O6: C4 1.43, H18 0.96
C7: C4 1.53, P8 1.86, H19 1.08, H20 1.09
P8: C7 1.86, C9 1.84, C10 1.84
C9: P8 1.84, H21 1.09, H22 1.09, H23 1.09
C10: P8 1.84, H24 1.09, H25 1.09, H26 1.09

Angles: C1–C2–C3 122°, C1–C2–C4 121°, C3–C2–C4 117°, C2–C4–N5 107°, C2–C4–O6 111°, C2–C4–C7 112°, N5–C4–O6 108°, N5–C4–C7 109°, O6–C4–C7 109°, C4–C7–P8 113°, C7–P8–C9 99°, C7–P8–C10 102°, C9–P8–C10 99°

| atom | x (Å) | y (Å) | z (Å) |
| --- | --- | --- | --- |
| C1 | -2.49 | -0.59 | 0.65 |
| C2 | -1.40 | 0.11 | 0.95 |
| C3 | -0.69 | -0.06 | 2.26 |
| C4 | -0.82 | 1.14 | -0.02 |
| N5 | -0.82 | 2.41 | 0.65 |
| O6 | -1.62 | 1.25 | -1.20 |
| C7 | 0.62 | 0.79 | -0.42 |
| P8 | 0.74 | -0.75 | -1.45 |
| C9 | 2.44 | -0.51 | -2.10 |
| C10 | 1.09 | -2.03 | -0.18 |
| H11 | -3.01 | -0.45 | -0.29 |
| H12 | -2.89 | -1.32 | 1.35 |
| H13 | -1.23 | -0.75 | 2.90 |
| H14 | 0.32 | -0.45 | 2.12 |
| H15 | -0.59 | 0.90 | 2.77 |
| H16 | -0.49 | 3.12 | 0.00 |
| H17 | -1.77 | 2.66 | 0.89 |
| H18 | -1.44 | 0.48 | -1.75 |
| H19 | 1.26 | 0.74 | 0.45 |
| H20 | 0.98 | 1.61 | -1.05 |
| H21 | 2.44 | 0.32 | -2.81 |
| H22 | 2.76 | -1.41 | -2.62 |
| H23 | 3.15 | -0.29 | -1.30 |
| H24 | 1.90 | -1.73 | 0.48 |
| H25 | 0.19 | -2.22 | 0.40 |
| H26 | 1.36 | -2.95 | -0.69 |